A distorted molecule, calculated positions (Å) and forces (eV/Å, ±0.009). Atoms in the order of the SMILES, hydrogens last

COc1ccc([C@H]2C=C2CF)cc1

Energy above the relaxed shape: 1.79 eV

atom x y z Fx Fy Fz
C1 3.00 2.51 -1.99 0.01 0.01 -0.03
O2 1.83 2.68 -1.20 -0.01 -0.04 0.01
C3 1.28 1.55 -0.67 0.04 0.03 -0.02
C4 1.80 0.27 -0.83 0.01 0.00 0.00
C5 1.14 -0.81 -0.24 0.02 -0.04 -0.01
C6 -0.02 -0.64 0.51 0.02 0.05 0.05
C7 -0.69 -1.82 1.12 -0.13 -0.01 0.05
C8 -1.54 -1.70 2.36 0.59 -0.36 0.42
C9 -2.19 -1.86 1.26 1.47 1.34 1.68
C10 -3.40 -1.61 0.63 -1.21 -7.19 -3.54
F11 -4.54 -1.69 1.30 -1.33 1.54 1.79
C12 -0.51 0.66 0.66 0.02 0.02 -0.01
C13 0.12 1.74 0.08 -0.05 -0.01 0.03
H14 3.28 3.50 -2.32 -0.01 -0.01 0.00
H15 3.81 2.07 -1.40 0.00 0.00 0.01
H16 2.80 1.87 -2.85 0.00 0.01 0.01
H17 2.69 0.10 -1.41 -0.02 0.00 0.01
H18 1.55 -1.80 -0.37 -0.01 0.01 0.00
H19 -0.17 -2.76 0.94 -0.09 -0.03 -0.10
H20 -1.53 -1.51 3.42 0.01 0.05 -0.03
H21 -3.43 -1.14 -0.29 -0.14 1.98 -1.22
H22 -3.56 -2.88 0.01 0.81 2.67 0.90
H23 -1.41 0.82 1.25 -0.01 -0.01 0.01
H24 -0.26 2.74 0.19 0.01 -0.01 0.00